Computed electron affinities of radicals (isolated molecules, 298.15 K, from a machine-learned potential, ±2 kJ/mol)

radical: anion | electron affinity (kJ/mol)
COC(=O)C[C](O)C#N: COC(=O)C[C-](O)C#N | 125.6
C=CCC1CC[C]1C(=O)O: C=CCC1CC[C-]1C(=O)O | 159.6
CSc1cccc(O[CH]C(C)=O)c1: CSc1cccc(O[CH-]C(C)=O)c1 | 192.2
CS(=O)(=O)[CH]NC(=O)c1cccc(C(=O)O)c1: CS(=O)(=O)[CH-]NC(=O)c1cccc(C(=O)O)c1 | 216.4
[CH2]C(=O)COc1cccc(SC)c1: [CH2-]C(=O)COc1cccc(SC)c1 | 227.1
[O]C1CCCCC1Br: [O-]C1CCCCC1Br | 241.4
COC(=O)[CH]C(O)C#N: COC(=O)[CH-]C(O)C#N | 256.0
[CH2]S(=O)(=O)CNC(=O)c1cccc(C(=O)O)c1: [CH2-]S(=O)(=O)CNC(=O)c1cccc(C(=O)O)c1 | 259.2
COC(=O)CC([O])C#N: COC(=O)CC([O-])C#N | 300.1
C=CCC1CCC1C([O])=O: C=CCC1CCC1C(=O)[O-] | 338.1
CS(=O)(=O)C[N]C(=O)c1cccc(C(=O)O)c1: CS(=O)(=O)C[N-]C(=O)c1cccc(C(=O)O)c1 | 376.2
CS(=O)(=O)CNC(=O)c1cccc(C([O])=O)c1: CS(=O)(=O)CNC(=O)c1cccc(C(=O)[O-])c1 | 396.2